# Computed reaction enthalpies from bond strengths (isolated molecules, 298.15 K, bond dissociation enthalpies in kJ/mol, machine-learned potential, ±3 kJ/mol)

N#Cc1ccc(OC(=O)CC(=O)O)cc1 + ClCl → Cl + N#Cc1ccc(OC(=O)CC(=O)O)cc1Cl
Broken: H-C in N#Cc1ccc(OC(=O)CC(=O)O)cc1 480, Cl-Cl in ClCl 242
Formed: H-Cl in Cl 431, C-Cl in N#Cc1ccc(OC(=O)CC(=O)O)cc1Cl 404
ΔH = 722 - 835 = -113 kJ/mol